Reaction thermochemistry (calculated, isolated molecules, 298.15 K, ±0.9 kcal/mol)

| reaction | ΔH (kcal/mol) |
| --- | --- |
| O=[N+]([O-])c1ccc(C(O)C=CC2CCC2)cc1 + [H][H] -> O=[N+]([O-])c1ccc(C(O)CCC2CCC2)cc1 | -27.9 |